A distorted molecule, calculated positions (Å), displacements from the relaxed shape (Å), forces (eV/Å, ±0.009) and work on the way back, half of force times distance (eV). Atoms in the order of the SMILES, hydrogens last

CC(=O)CCOC(=O)OCc1ccc(C)cc1:

atom x y z dx dy dz Fx Fy Fz work
C1 2.457 1.545 -3.922 -0.004 -0.025 0.017 -0.528 1.702 -0.566 0.025
C2 3.154 1.692 -2.619 -0.013 0.067 -0.008 0.510 -2.550 0.615 0.091
O3 4.188 2.318 -2.497 0.007 0.050 -0.052 -0.745 0.123 0.311 0.008
C4 2.583 0.712 -1.512 0.041 -0.123 -0.028 -1.225 14.652 3.812 0.980
C5 3.321 1.029 -0.168 0.031 0.006 0.015 -5.502 -3.788 -1.437 0.107
O6 2.725 0.158 0.805 -0.037 0.003 -0.030 -0.115 -0.599 0.131 0.001
C7 1.493 0.631 1.344 -0.136 0.055 -0.049 13.884 -24.538 5.173 1.746
O8 1.157 1.564 1.126 0.113 -0.031 0.003 -11.564 25.499 -5.552 1.057
O9 1.291 -0.299 2.270 0.027 0.021 -0.037 -2.736 -0.616 1.640 0.074
C10 -0.042 -0.099 2.990 -0.035 -0.047 0.049 1.586 2.541 -4.635 0.201
C11 -1.119 -0.603 2.065 0.034 -0.075 -0.035 2.184 6.650 2.052 0.248
C12 -1.494 -1.800 2.127 0.000 0.079 0.043 -2.171 -10.149 0.210 0.396
C13 -2.607 -2.283 1.293 -0.066 0.051 -0.001 3.580 -4.941 3.706 0.246
C14 -3.272 -1.469 0.552 0.005 -0.018 0.048 -2.578 2.583 -3.318 0.109
C15 -4.405 -1.845 -0.336 0.027 0.096 -0.014 -2.266 -3.028 1.239 0.185
C16 -2.894 -0.140 0.576 0.035 -0.038 0.054 -2.484 2.843 -2.634 0.169
C17 -1.883 0.293 1.330 -0.003 -0.065 0.020 1.215 3.882 -0.437 0.132
H18 3.021 2.124 -4.650 0.002 -0.016 0.027 -0.099 -0.188 -0.251 0.002
H19 1.455 1.981 -3.850 -0.001 0.003 -0.011 0.095 0.040 0.030 0.000
H20 2.289 0.539 -4.250 -0.070 0.003 0.017 0.272 -0.669 0.066 0.010
H21 1.462 1.127 -1.396 -0.038 -0.012 -0.023 2.163 -1.158 -0.188 0.032
H22 2.550 -0.138 -1.816 0.017 0.083 -0.050 -0.008 -10.296 -3.238 0.346
H23 4.234 0.695 -0.286 -0.096 -0.038 -0.003 4.814 -1.291 -0.175 0.206
H24 3.255 1.971 0.172 0.017 -0.083 0.019 -0.161 3.493 0.554 0.141
H25 -0.039 0.991 3.156 0.043 -0.022 0.009 -0.626 -0.476 0.035 0.008
H26 0.027 -0.582 3.864 -0.022 0.024 -0.010 0.379 -1.987 2.944 0.043
H27 -0.932 -2.633 2.763 0.003 -0.055 0.070 -1.223 2.012 -1.331 0.104
H28 -2.813 -3.411 1.270 -0.021 -0.024 -0.022 0.260 1.818 0.202 0.027
H29 -4.298 -2.931 -0.644 -0.046 0.020 0.045 0.014 1.127 0.234 -0.016
H30 -4.598 -1.301 -1.253 0.008 -0.010 -0.075 0.231 0.526 0.249 0.011
H31 -5.382 -1.905 0.326 -0.034 0.057 0.057 1.649 0.494 -1.431 0.055
H32 -3.501 0.618 -0.121 -0.015 0.019 -0.033 1.444 -1.664 1.754 0.056
H33 -1.630 1.420 1.295 -0.019 0.014 -0.006 -0.247 -2.047 0.235 0.013

Sum of the work: 6.811 eV. Energy above the relaxed shape: 6.281 eV